Proton affinities of NS(=O)(=O)CC=O (calculated, gas phase, 298.15 K, machine-learned potential, ±1.8 kJ/mol)

ion formed: atom, proton affinity (kJ/mol)
NS(=O)(=[OH+])CC=O: O, 798
NS(=O)(=O)CC=[OH+]: O, 793